A distorted molecule: calculated positions (bohr), relaxed positions (bohr), forces (hartree/bohr, ±0.00018) and work on the way back, half of force times distance (hartree); atoms in the order of the SMILES, hydrogens last

O[SiH2]CC1CC1

atom x y z x0 y0 z0 Fx Fy Fz work
O1 1.276 2.554 3.871 1.245 2.567 3.877 -0.0964 -0.0405 0.1239 0.0016
Si2 -1.597 1.293 3.438 -1.555 1.298 3.428 0.0228 0.0191 -0.0218 0.0006
C3 -1.353 -1.230 0.948 -1.437 -1.183 0.926 -0.0471 0.0148 -0.0101 0.0024
C4 -0.381 -0.129 -1.526 -0.504 -0.120 -1.559 -0.0640 0.0052 0.0054 0.0039
C5 2.259 0.027 -2.022 2.298 0.106 -2.018 0.0621 0.0505 -0.0161 0.0032
C6 0.813 -1.828 -3.424 0.754 -1.804 -3.459 -0.0216 -0.0258 -0.0304 0.0009
H7 2.130 2.914 2.551 2.133 3.078 2.387 0.0823 0.0356 -0.1259 0.0134
H8 -2.231 0.325 5.868 -2.312 0.257 5.894 -0.0088 -0.0057 0.0159 0.0008
H9 -3.374 3.370 2.533 -3.410 3.237 2.636 0.0059 -0.0127 0.0054 0.0010
H10 -3.372 -2.030 0.674 -3.313 -2.017 0.691 0.0306 0.0100 0.0021 0.0010
H11 -0.202 -2.760 1.545 -0.183 -2.709 1.536 0.0126 -0.0149 0.0069 -0.0003
H12 -1.566 1.361 -2.375 -1.647 1.390 -2.339 0.0054 -0.0079 0.0088 -0.0002
H13 2.894 1.719 -3.199 3.001 1.725 -3.040 -0.0014 -0.0260 0.0253 0.0019
H14 3.447 -0.660 -0.519 3.542 -0.607 -0.563 0.0098 0.0032 -0.0026 0.0006
H15 0.353 -1.510 -5.433 0.420 -1.451 -5.441 0.0066 -0.0023 0.0150 0.0001
H16 0.962 -3.782 -2.870 0.977 -3.768 -2.955 0.0012 -0.0024 -0.0018 0.0001

Sum of the work: 0.0309 hartree. Energy above the relaxed shape: 0.0293 hartree